Computed bonds broken and formed (gas phase, 298.15 K, bond dissociation enthalpies in kJ/mol, from a machine-learned potential, ±2 kJ/mol)

tert-butylbenzene, CC(C)(C)c1ccccc1 + methane, C → toluene, Cc1ccccc1 + isobutane, CC(C)C
Broken: C-C in tert-butylbenzene, CC(C)(C)c1ccccc1 410.3, C-H in methane, C 438.0
Formed: C-C in toluene, Cc1ccccc1 431.1, C-H in isobutane, CC(C)C 404.9
ΔH = 848.3 - 836.0 = 12.3 kJ/mol

dimethoxyphosphorylbenzene, COP(=O)(OC)c1ccccc1 + water, O → COP(=O)(O)OC + benzene, c1ccccc1
Broken: P-C in dimethoxyphosphorylbenzene, COP(=O)(OC)c1ccccc1 432.5, O-H in water, O 496.4
Formed: P-O in COP(=O)(O)OC 517.5, C-H in benzene, c1ccccc1 471.0
ΔH = 928.9 - 988.5 = -59.6 kJ/mol

methylsulfonyloxybenzene, CS(=O)(=O)Oc1ccccc1 + bromine, BrBr → CS(=O)(=O)Oc1ccc(Br)cc1 + hydrogen bromide, Br
Broken: C-H in methylsulfonyloxybenzene, CS(=O)(=O)Oc1ccccc1 475.0, Br-Br in bromine, BrBr 192.5
Formed: C-Br in CS(=O)(=O)Oc1ccc(Br)cc1 343.2, H-Br in hydrogen bromide, Br 364.7
ΔH = 667.5 - 707.9 = -40.4 kJ/mol

trimethylsilylbenzene, C[Si](C)(C)c1ccccc1 + bromine, BrBr → C[Si](C)(C)c1ccccc1Br + hydrogen bromide, Br
Broken: C-H in trimethylsilylbenzene, C[Si](C)(C)c1ccccc1 462.8, Br-Br in bromine, BrBr 192.5
Formed: C-Br in C[Si](C)(C)c1ccccc1Br 337.6, H-Br in hydrogen bromide, Br 364.7
ΔH = 655.3 - 702.3 = -47.0 kJ/mol

chloromethylbenzene, ClCc1ccccc1 + methane, C → Cc1ccccc1CCl + hydrogen, [H][H]
Broken: C-H in chloromethylbenzene, ClCc1ccccc1 473.2, C-H in methane, C 438.0
Formed: C-C in Cc1ccccc1CCl 435.0, H-H in hydrogen, [H][H] 435.4
ΔH = 911.2 - 870.4 = 40.8 kJ/mol